Distorted molecules, calculated positions (Å), relaxed positions (Å), forces (eV/Å, ±0.009) and work on the way back, half of force times distance (eV). Atoms in the order of the SMILES, hydrogens last

C=C[C@@H](OC/C=C/CN)OC(C)=O

| atom | x (Å) | y (Å) | z (Å) | x0 (Å) | y0 (Å) | z0 (Å) | Fx (eV/Å) | Fy (eV/Å) | Fz (eV/Å) | work (eV) |
| --- | --- | --- | --- | --- | --- | --- | --- | --- | --- | --- |
| C1 | -3.817 | 0.646 | 0.546 | -3.820 | 0.672 | 0.625 | -2.009 | -1.290 | 2.662 | 0.091 |
| C2 | -2.919 | -0.036 | 1.259 | -2.918 | -0.087 | 1.242 | 0.433 | -1.801 | 0.126 | 0.045 |
| C3 | -1.414 | -0.006 | 1.032 | -1.456 | 0.066 | 1.000 | -1.275 | 2.121 | -1.067 | 0.120 |
| O4 | -0.750 | 0.078 | 2.260 | -0.795 | 0.106 | 2.214 | -0.451 | 0.306 | -1.478 | 0.048 |
| C5 | 0.473 | 0.864 | 2.164 | 0.451 | 0.810 | 2.181 | -0.214 | -3.355 | 2.094 | 0.111 |
| C6 | 1.421 | 0.219 | 1.259 | 1.424 | 0.249 | 1.195 | 2.067 | 5.797 | -4.501 | 0.234 |
| C7 | 2.043 | 0.993 | 0.180 | 1.933 | 0.961 | 0.190 | -4.830 | -0.781 | 4.165 | 0.299 |
| C8 | 2.806 | 0.407 | -0.886 | 2.856 | 0.416 | -0.860 | 2.658 | -2.267 | -0.921 | 0.044 |
| N9 | 2.332 | 0.565 | -2.278 | 2.384 | 0.621 | -2.230 | 5.774 | 3.671 | 0.192 | 0.258 |
| O10 | -0.983 | -1.133 | 0.296 | -0.991 | -1.110 | 0.289 | 0.202 | -0.863 | -0.008 | -0.011 |
| C11 | -0.662 | -0.993 | -1.034 | -0.647 | -0.963 | -1.000 | -0.402 | -0.361 | 2.421 | 0.033 |
| C12 | -0.130 | -2.231 | -1.542 | -0.095 | -2.244 | -1.550 | 2.581 | -2.044 | -0.902 | 0.062 |
| O13 | -0.815 | 0.001 | -1.640 | -0.759 | 0.065 | -1.623 | -0.339 | 2.313 | -1.331 | 0.053 |
| H14 | -4.934 | 0.597 | 0.797 | -4.877 | 0.545 | 0.804 | 1.847 | -0.173 | -0.558 | 0.055 |
| H15 | -3.514 | 1.397 | -0.075 | -3.518 | 1.436 | -0.078 | 0.686 | 1.781 | -1.815 | 0.036 |
| H16 | -3.202 | -0.857 | 1.929 | -3.200 | -0.860 | 1.944 | -0.211 | 0.510 | -0.026 | -0.001 |
| H17 | -1.271 | 0.863 | 0.334 | -1.236 | 0.935 | 0.378 | 0.499 | -0.370 | 0.935 | 0.016 |
| H18 | 0.755 | 0.734 | 3.207 | 0.828 | 0.732 | 3.199 | 0.625 | 0.539 | 0.089 | 0.022 |
| H19 | 0.272 | 1.850 | 1.960 | 0.265 | 1.865 | 1.958 | -0.500 | 2.279 | -0.674 | 0.020 |
| H20 | 1.672 | -0.755 | 1.379 | 1.690 | -0.797 | 1.312 | 0.615 | -2.853 | 0.355 | 0.054 |
| H21 | 1.662 | 2.078 | 0.067 | 1.636 | 2.001 | 0.075 | 0.834 | -1.743 | 0.174 | 0.057 |
| H22 | 3.013 | -0.733 | -0.728 | 2.998 | -0.652 | -0.689 | -0.518 | 1.942 | 0.034 | 0.083 |
| H23 | 3.807 | 0.884 | -0.812 | 3.840 | 0.880 | -0.776 | -0.250 | -0.438 | -0.463 | -0.012 |
| H24 | 1.406 | 0.533 | -2.311 | 1.388 | 0.446 | -2.285 | -5.060 | -0.307 | -0.119 | 0.057 |
| H25 | 2.582 | 1.619 | -2.518 | 2.515 | 1.587 | -2.500 | -0.801 | -2.883 | 0.295 | 0.076 |
| H26 | -0.927 | -2.985 | -1.486 | -0.870 | -3.007 | -1.533 | 0.447 | -0.013 | 0.017 | 0.012 |
| H27 | 0.209 | -2.101 | -2.634 | 0.253 | -2.086 | -2.565 | -0.478 | -0.236 | 1.817 | 0.050 |
| H28 | 0.780 | -2.563 | -0.859 | 0.721 | -2.590 | -0.919 | -1.929 | 0.516 | -1.512 | 0.095 |

Sum of the work: 2.009 eV. Energy above the relaxed shape: 2.073 eV

COCC(N)=O

| atom | x (Å) | y (Å) | z (Å) | x0 (Å) | y0 (Å) | z0 (Å) | Fx (eV/Å) | Fy (eV/Å) | Fz (eV/Å) | work (eV) |
| --- | --- | --- | --- | --- | --- | --- | --- | --- | --- | --- |
| C1 | -0.860 | -0.783 | -1.668 | -0.859 | -0.851 | -1.651 | 0.781 | -7.054 | 1.189 | 0.250 |
| O2 | -0.452 | 0.033 | -0.725 | -0.428 | 0.090 | -0.692 | 2.330 | 2.556 | 3.329 | 0.156 |
| C3 | 0.448 | -0.526 | 0.296 | 0.361 | -0.512 | 0.307 | -5.859 | 0.158 | 0.718 | 0.260 |
| C4 | 0.772 | 0.516 | 1.301 | 0.786 | 0.501 | 1.350 | 1.613 | 0.641 | 1.576 | 0.045 |
| N5 | 0.287 | 1.777 | 1.203 | 0.266 | 1.736 | 1.194 | -2.171 | -3.774 | -4.329 | 0.120 |
| O6 | 1.540 | 0.182 | 2.197 | 1.535 | 0.178 | 2.251 | -0.232 | 0.035 | -0.189 | -0.005 |
| H7 | -1.395 | -0.320 | -2.373 | -1.424 | -0.311 | -2.404 | -1.984 | 1.930 | -2.574 | 0.077 |
| H8 | -0.010 | -1.364 | -2.142 | -0.005 | -1.344 | -2.124 | -0.687 | 0.660 | 0.152 | 0.006 |
| H9 | -1.528 | -1.661 | -1.197 | -1.496 | -1.612 | -1.194 | 0.968 | 1.563 | -0.993 | 0.052 |
| H10 | 1.280 | -0.971 | -0.080 | 1.267 | -0.953 | -0.118 | 2.435 | -1.046 | -1.319 | 0.000 |
| H11 | -0.176 | -1.335 | 0.875 | -0.191 | -1.305 | 0.822 | 1.186 | 1.236 | -1.000 | 0.036 |
| H12 | -0.391 | 1.893 | 0.436 | -0.328 | 1.932 | 0.411 | 0.720 | 0.451 | 0.924 | 0.020 |
| H13 | 0.535 | 2.435 | 1.821 | 0.515 | 2.451 | 1.852 | 0.898 | 2.645 | 2.517 | 0.051 |

Sum of the work: 1.069 eV. Energy above the relaxed shape: 1.043 eV